Binding of pairs of molecules, calculated (gas phase, best geometry found, against the relaxed molecules far apart, machine-learned potential, ±0.1 kcal/mol)

| pair | interaction energy (kcal/mol) | closest contact |
| --- | --- | --- |
| NC(=O)CCl with CC(=O)O | -15.9 | O···H 1.68 Å |